**Tautomers, computed (isolated molecules, 298.15 K, ±1.5 kJ/mol)**

tautomer A       tautomer B       ΔH (A to B) (kJ/mol)  ΔG (A to B) (kJ/mol)
O=C1CC(Cl)CN1Br  OC1=CC(Cl)CN1Br  84.4                  83.7